Relaxed molecules: calculated positions (Å); atoms in no particular order

atom x y z
H1 -0.10 -1.22 3.38
H2 -1.07 -0.56 -1.00
C3 -0.39 0.28 -0.85
N4 1.38 -1.30 -1.32
C5 -0.97 1.57 -1.36
H6 0.78 0.27 2.94
C7 0.96 -0.03 -1.51
O8 1.57 0.80 -2.15
H9 -0.27 2.39 -1.20
H10 0.88 -1.92 -0.71
H11 -0.97 0.30 3.10
H12 -1.91 1.79 -0.85
O13 -0.43 -1.77 0.90
C14 -0.27 -0.66 1.34
H15 2.30 -1.55 -1.65
H16 -1.16 1.49 -2.43
O17 -0.19 0.44 0.58
C18 -0.13 -0.31 2.79

Bonds of each atom but hydrogen, with their lengths:
C3: H2 1.09, C5 1.50, C7 1.53, O17 1.45
N4: C7 1.35, H10 1.00, H15 1.01
C5: C3 1.50, H9 1.09, H12 1.09, H16 1.09
C7: C3 1.53, N4 1.35, O8 1.21
O8: C7 1.21
O13: C14 1.20
C14: O13 1.20, O17 1.34, C18 1.50
O17: C3 1.45, C14 1.34
C18: H1 1.08, H6 1.09, H11 1.08, C14 1.50

Double bonds: C7=O8, O13=C14

SMILES: CC(=O)O[C@@H](C)C(N)=O

Atoms in the order of the SMILES: C18, C14, O13, O17, C3, C5, C7, N4, O8

atom x y z
H1 -2.39 0.68 2.76
H2 0.15 1.37 0.19
O3 -0.51 1.59 -2.59
C4 -1.62 0.40 0.81
O5 0.90 -3.48 0.27
H6 0.72 -0.35 -1.59
H7 -2.53 1.27 -3.17
C8 0.11 -0.57 -0.71
C9 -0.60 0.70 -0.24
C10 1.00 -1.15 0.39
C11 -1.62 0.93 2.04
H12 -1.76 2.36 -1.07
H13 0.41 -1.40 1.27
H14 -2.41 -0.29 0.53
N15 1.49 -2.49 -0.13
O16 2.40 -2.48 -0.94
C17 2.37 0.17 1.96
C18 -1.25 1.45 -1.38
C19 2.16 -0.28 0.73
H20 -0.84 1.62 2.35
C21 -1.71 0.82 -2.62
H22 2.82 -0.02 -0.08
H23 -0.63 -1.33 -0.99
H24 3.20 0.82 2.19
H25 1.71 -0.10 2.78
H26 -1.56 -0.24 -2.77

Bonds of each atom but hydrogen, with their lengths:
O3: C18 1.43, C21 1.43
C4: C9 1.49, C11 1.34, H14 1.09
O5: N15 1.22
C8: H6 1.09, C9 1.53, C10 1.53, H23 1.10
C9: H2 1.09, C4 1.49, C8 1.53, C18 1.51
C10: C8 1.53, H13 1.09, N15 1.52, C19 1.49
C11: H1 1.08, C4 1.34, H20 1.09
N15: O5 1.22, C10 1.52, O16 1.22
O16: N15 1.22
C17: C19 1.33, H24 1.08, H25 1.09
C18: O3 1.43, C9 1.51, H12 1.09, C21 1.46
C19: C10 1.49, C17 1.33, H22 1.08
C21: O3 1.43, H7 1.09, C18 1.46, H26 1.08

Double bonds: C4=C11, O5=N15, C17=C19

SMILES: C=C[C@@H](C[C@H](C=C)[N+](=O)[O-])[C@@H]1CO1

Atoms in the order of the SMILES: C11, C4, C9, C8, C10, C19, C17, N15, O5, O16, C18, C21, O3

atom x y z
Cl1 2.62 1.07 -1.27
H2 -0.15 1.51 -1.56
H3 2.57 1.53 1.04
H4 1.94 -0.09 0.66
H5 -1.78 -2.58 0.00
C6 -0.83 -2.36 0.50
O7 -0.60 -0.97 0.54
H8 -1.65 2.03 0.60
C9 0.53 1.48 0.46
O10 0.19 2.15 1.41
C11 -0.54 -0.41 -0.75
H12 -0.88 -2.71 1.53
H13 -1.44 -0.66 -1.32
C14 -0.49 1.10 -0.61
H15 -0.03 -2.89 -0.03
H16 0.33 -0.78 -1.29
C17 1.94 0.96 0.37
O18 -1.74 1.63 -0.28

Bonds of each atom but hydrogen, with their lengths:
Cl1: C17 1.78
C6: H5 1.10, O7 1.41, H12 1.09, H15 1.10
O7: C6 1.41, C11 1.41
C9: O10 1.21, C14 1.53, C17 1.51
O10: C9 1.21
C11: O7 1.41, H13 1.09, C14 1.52, H16 1.09
C14: H2 1.09, C9 1.53, C11 1.52, O18 1.40
C17: Cl1 1.78, H3 1.08, H4 1.09, C9 1.51
O18: H8 0.97, C14 1.40

Double bond: C9=O10

SMILES: COC[C@@H](O)C(=O)CCl

Atoms in the order of the SMILES: C6, O7, C11, C14, O18, C9, O10, C17, Cl1

atom x y z
C1 -0.82 2.28 -1.94
C2 -0.24 -0.57 0.47
H3 -0.15 2.96 -2.49
C4 -0.14 1.29 -1.08
C5 -0.60 -2.49 2.04
C6 1.90 0.36 -0.21
H7 0.46 -2.64 2.23
C8 1.25 1.29 -1.01
C9 -1.05 -1.54 1.22
O10 -2.03 2.37 -2.05
H11 2.98 0.36 -0.14
C12 1.17 -0.56 0.53
H13 1.69 -1.27 1.15
H14 1.82 2.01 -1.59
H15 -1.29 -3.15 2.55
H16 -1.95 0.38 -0.41
C17 -0.87 0.36 -0.34
H18 -2.12 -1.44 1.08

Bonds of each atom but hydrogen, with their lengths:
C1: H3 1.10, C4 1.48, O10 1.22
C2: C9 1.47, C12 1.41, C17 1.38
C4: C1 1.48, C8 1.39, C17 1.39
C5: H7 1.09, C9 1.33, H15 1.08
C6: C8 1.39, H11 1.08, C12 1.39
C8: C4 1.39, C6 1.39, H14 1.09
C9: C2 1.47, C5 1.33, H18 1.08
O10: C1 1.22
C12: C2 1.41, C6 1.39, H13 1.08
C17: C2 1.38, C4 1.39, H16 1.08

Double bonds: C1=O10, C5=C9
Aromatic bonds: C2:C12, C2:C17, C4:C8, C4:C17, C6:C8, C6:C12

SMILES: C=Cc1cccc(C=O)c1

Atoms in the order of the SMILES: C5, C9, C2, C12, C6, C8, C4, C1, O10, C17

atom x y z
N1 2.43 0.82 2.52
H2 2.63 -0.36 0.78
C3 -0.54 -1.72 -1.74
C4 -1.16 0.75 -0.63
H5 -0.32 -2.68 -2.19
C6 0.65 0.47 1.07
C7 0.17 -1.26 -0.64
H8 0.95 -1.87 -0.21
C9 1.49 1.52 3.09
H10 -2.68 0.87 -2.16
H11 -1.39 1.72 -0.21
C12 -0.13 -0.01 -0.07
C13 -1.88 0.29 -1.72
H14 1.63 2.07 4.00
C15 -1.55 -0.94 -2.26
F16 -2.24 -1.39 -3.32
S17 -0.03 1.49 2.28
C18 1.96 0.23 1.38

Bonds of each atom but hydrogen, with their lengths:
N1: C9 1.30, C18 1.37
C3: H5 1.08, C7 1.39, C15 1.38
C4: H11 1.08, C12 1.40, C13 1.38
C6: C12 1.46, S17 1.72, C18 1.37
C7: C3 1.39, H8 1.08, C12 1.41
C9: N1 1.30, H14 1.07, S17 1.72
C12: C4 1.40, C6 1.46, C7 1.41
C13: C4 1.38, H10 1.08, C15 1.38
C15: C3 1.38, C13 1.38, F16 1.34
F16: C15 1.34
S17: C6 1.72, C9 1.72
C18: N1 1.37, H2 1.08, C6 1.37

Aromatic bonds: N1:C9, N1:C18, C3:C7, C3:C15, C4:C12, C4:C13, C6:S17, C6:C18, C7:C12, C9:S17, C13:C15

SMILES: Fc1ccc(-c2cncs2)cc1

Atoms in the order of the SMILES: F16, C15, C3, C7, C12, C6, C18, N1, C9, S17, C4, C13

atom x y z
H1 -0.77 2.09 1.24
C2 0.70 -0.76 -0.06
H3 0.26 -1.54 0.54
C4 -1.52 0.57 -0.18
C5 -0.01 0.52 -0.17
H6 -0.81 0.39 1.89
H7 2.36 -0.25 -1.31
H8 0.47 1.26 -0.80
Br9 -2.56 -1.03 -0.11
Br10 2.79 -2.60 -0.55
H11 -1.99 1.30 -0.82
C12 1.86 -0.98 -0.68
C13 -0.79 1.04 1.03

Bonds of each atom but hydrogen, with their lengths:
C2: H3 1.08, C5 1.47, C12 1.33
C4: C5 1.51, Br9 1.91, H11 1.08, C13 1.49
C5: C2 1.47, C4 1.51, H8 1.08, C13 1.52
Br9: C4 1.91
Br10: C12 1.87
C12: C2 1.33, H7 1.09, Br10 1.87
C13: H1 1.07, C4 1.49, C5 1.52, H6 1.08

Double bond: C2=C12

SMILES: Br/C=C/[C@@H]1C[C@@H]1Br

Atoms in the order of the SMILES: Br10, C12, C2, C5, C13, C4, Br9

atom x y z
C1 0.78 1.00 -1.75
H2 1.09 -0.05 2.85
H3 -1.41 0.52 -3.09
O4 1.00 -0.05 -2.29
H5 -1.21 -2.62 4.13
H6 -0.10 -0.51 0.07
C7 0.51 -0.08 0.85
H8 2.02 1.42 1.26
H9 -1.63 2.26 -3.46
C10 -0.91 1.47 -3.28
H11 -0.90 -2.43 0.82
C12 0.46 -0.54 2.12
O13 -0.63 -1.88 3.93
O14 -0.16 1.88 -2.13
H15 -0.25 1.35 -4.14
C16 1.40 1.01 0.47
O17 -1.11 -2.57 1.74
B18 -0.47 -1.71 2.59
N19 1.52 1.53 -0.69

Bonds of each atom but hydrogen, with their lengths:
C1: O4 1.20, O14 1.34, N19 1.40
O4: C1 1.20
C7: H6 1.08, C12 1.35, C16 1.46
C10: H3 1.09, H9 1.08, O14 1.43, H15 1.09
C12: H2 1.08, C7 1.35, B18 1.57
O13: H5 0.96, B18 1.36
O14: C1 1.34, C10 1.43
C16: C7 1.46, H8 1.08, N19 1.28
O17: H11 0.95, B18 1.37
B18: C12 1.57, O13 1.36, O17 1.37
N19: C1 1.40, C16 1.28

Double bonds: C1=O4, C7=C12, C16=N19

SMILES: COC(=O)/N=C\C=C\B(O)O

Atoms in the order of the SMILES: C10, O14, C1, O4, N19, C16, C7, C12, B18, O17, O13

atom x y z
O1 -1.47 -0.33 -1.98
O2 -3.54 -0.32 -0.61
C3 1.73 0.63 0.88
S4 -2.12 -0.44 -0.70
C5 -1.35 0.82 0.34
N6 3.43 -0.60 -0.28
H7 -0.51 -1.98 0.02
C8 -1.60 -1.95 0.04
H9 1.07 0.49 -2.42
H10 3.46 -0.30 1.75
H11 1.35 1.00 1.83
C12 2.76 -0.37 -1.41
H13 -2.02 -2.74 -0.58
H14 -1.99 -1.99 1.05
H15 3.20 -0.78 -2.31
C16 1.04 0.87 -0.30
N17 -1.64 1.03 1.56
C18 1.58 0.35 -1.48
C19 -0.26 1.64 -0.29
C20 2.91 -0.10 0.84
H21 -0.15 2.54 0.31
H22 -2.73 0.49 2.96
O23 -2.60 0.15 2.07
H24 -0.54 1.92 -1.30

Bonds of each atom but hydrogen, with their lengths:
O1: S4 1.44
O2: S4 1.43
C3: H11 1.09, C16 1.39, C20 1.39
S4: O1 1.44, O2 1.43, C5 1.81, C8 1.76
C5: S4 1.81, N17 1.27, C19 1.50
N6: C12 1.33, C20 1.33
C8: S4 1.76, H7 1.09, H13 1.09, H14 1.08
C12: N6 1.33, H15 1.08, C18 1.38
C16: C3 1.39, C18 1.40, C19 1.51
N17: C5 1.27, O23 1.40
C18: H9 1.08, C12 1.38, C16 1.40
C19: C5 1.50, C16 1.51, H21 1.09, H24 1.08
C20: C3 1.39, N6 1.33, H10 1.08
O23: N17 1.40, H22 0.96

Double bonds: O1=S4, O2=S4, C5=N17
Aromatic bonds: C3:C16, C3:C20, N6:C12, N6:C20, C12:C18, C16:C18

SMILES: CS(=O)(=O)/C(Cc1ccncc1)=N\O

Atoms in the order of the SMILES: C8, S4, O2, O1, C5, C19, C16, C3, C20, N6, C12, C18, N17, O23